Electron affinities of radicals (computed, isolated molecules, 298.15 K, machine-learned potential, ±1.8 kJ/mol)

radical: anion | electron affinity (kJ/mol)
C=CC=CC=C[S]: C=CC=CC=C[S-] | 225